Distorted molecules, computed forces (kcal/mol/Å, ±0.2) and positions (Å). Atoms in the order of the SMILES, hydrogens last

**FC(F)(F)CC[C@@H](Cl)c1ccco1**

Energy above the relaxed shape: 12.2 kcal/mol

atom Fx Fy Fz x y z
F1 -0.1 0.1 0.2 0.372 1.824 -3.357
C2 0.6 -1.4 -1.0 1.145 1.457 -2.325
F3 0.2 1.1 0.0 1.875 0.411 -2.734
F4 -0.1 0.3 0.3 1.994 2.464 -2.090
C5 1.9 -4.1 -1.0 0.334 1.130 -1.104
C6 40.1 -64.7 -18.2 -0.631 -0.023 -1.351
C7 3.6 -4.9 -2.0 -1.458 -0.313 -0.107
Cl8 -0.3 0.3 0.3 -2.625 -1.636 -0.491
C9 0.5 -0.2 0.4 -0.640 -0.674 1.069
C10 0.4 -0.5 -0.2 -0.654 -0.258 2.362
C11 0.2 -0.5 -0.6 0.409 -0.957 3.018
C12 -1.1 0.6 0.3 0.982 -1.739 2.072
O13 -0.2 0.3 0.8 0.358 -1.579 0.874
H14 0.0 0.1 0.1 1.036 0.890 -0.306
H15 -0.9 -0.1 0.0 -0.198 2.039 -0.822
H16 -47.2 75.9 22.6 0.031 -1.101 -1.676
H17 2.1 -3.5 -1.4 -1.306 0.215 -2.171
H18 -0.1 1.0 -0.6 -2.075 0.542 0.158
H19 -0.1 0.3 -0.1 -1.340 0.449 2.793
H20 0.0 0.1 0.2 0.703 -0.887 4.050
H21 0.3 -0.1 0.1 1.799 -2.435 2.083

**CC(C)(C)NC(=S)NCO**

Energy above the relaxed shape: 31.2 kcal/mol

atom Fx Fy Fz x y z
C1 -97.1 25.9 -11.9 1.328 1.357 1.976
C2 22.3 6.5 -28.7 0.666 0.865 0.686
C3 -40.7 -30.0 146.6 -0.272 1.915 0.076
C4 36.9 46.9 54.4 1.800 0.570 -0.302
N5 2.6 -16.5 27.7 -0.059 -0.352 0.980
C6 -23.2 17.5 -35.8 -0.563 -1.324 0.214
S7 4.4 -11.9 10.8 -1.048 -2.784 0.840
N8 29.2 -18.7 50.1 -0.828 -1.021 -1.096
C9 11.8 -20.1 -108.8 -1.473 -1.950 -1.897
O10 3.9 -28.5 26.1 -2.839 -2.060 -1.664
H11 52.3 -60.4 29.7 1.964 0.666 2.329
H12 13.0 29.1 -10.5 1.852 2.258 1.860
H13 12.4 0.1 -4.2 0.518 1.517 2.717
H14 -31.7 -15.8 -73.5 -0.684 1.664 -0.801
H15 34.2 -14.8 -44.7 -1.141 2.076 0.893
H16 39.1 65.0 -14.2 0.148 2.834 0.115
H17 -6.0 0.4 1.1 2.537 -0.143 0.077
H18 -26.5 -28.5 -66.4 1.472 0.287 -1.213
H19 -2.6 -12.8 4.1 2.325 1.535 -0.478
H20 4.1 6.1 13.8 0.064 -0.754 1.888
H21 1.0 32.1 -10.0 -0.787 -0.095 -1.390
H22 2.3 -15.5 42.7 -1.417 -1.545 -2.993
H23 -26.8 33.0 8.8 -0.889 -2.946 -1.917
H24 -14.9 10.8 -7.2 -2.823 -2.638 -0.869

**CC#CCC(=O)C(=O)CN**

Energy above the relaxed shape: 113.0 kcal/mol

atom Fx Fy Fz x y z
C1 81.7 -13.9 -91.1 2.359 -3.798 -0.507
C2 123.5 -493.5 -147.0 2.040 -2.401 -0.506
C3 -216.4 589.1 187.1 1.772 -1.463 -0.098
C4 205.0 -87.5 -49.3 0.987 0.096 0.085
C5 -124.5 -69.5 -2.2 -0.374 0.208 0.036
O6 25.1 46.5 7.5 -1.170 -0.725 -0.202
C7 14.8 95.4 -45.3 -0.840 1.590 0.320
O8 -77.5 -49.2 11.3 0.084 2.467 0.369
C9 84.3 -30.5 174.6 -2.433 1.920 0.134
N10 12.8 12.5 -1.0 -2.801 3.280 0.397
H11 -36.9 -5.7 2.8 1.654 -4.551 -0.718
H12 -0.5 9.8 15.3 3.028 -4.170 0.250
H13 -18.8 -5.7 35.6 3.024 -3.892 -1.475
H14 2.8 15.5 11.1 1.416 0.444 0.997
H15 -24.0 -14.7 37.5 1.513 0.663 -0.784
H16 -1.7 49.8 -49.2 -2.746 1.132 1.039
H17 -32.8 -28.7 -81.3 -2.721 1.454 -0.698
H18 -6.4 -0.1 -11.7 -2.253 3.867 -0.224
H19 -10.6 -19.7 -4.6 -2.419 3.630 1.287

**BCF**

Energy above the relaxed shape: 3.6 kcal/mol

atom Fx Fy Fz x y z
B1 -0.1 -1.7 2.5 0.841 -0.246 -0.244
C2 -15.0 -23.8 42.8 -0.600 0.146 0.169
F3 0.0 -3.8 0.1 -0.784 1.496 0.455
H4 -0.2 0.2 -0.3 1.040 -1.391 -0.498
H5 -0.3 0.3 0.1 1.714 0.554 -0.310
H6 -1.3 -1.0 2.1 -1.305 -0.130 -0.623
H7 16.9 29.8 -47.3 -0.938 -0.487 1.138

**NC/C=C\[SiH3]**

Energy above the relaxed shape: 20.4 kcal/mol

atom Fx Fy Fz x y z
N1 -7.3 -27.5 -12.4 0.134 0.152 -1.439
C2 -33.8 81.3 -2.2 -0.715 -1.023 -0.954
C3 37.7 58.2 7.3 -0.508 -1.215 0.513
C4 -31.0 6.1 -77.4 0.111 -0.297 1.340
Si5 114.8 -91.2 59.1 0.564 1.545 0.867
H6 -6.6 11.2 2.0 1.060 -0.249 -1.624
H7 6.0 -12.1 24.0 -0.210 0.503 -2.358
H8 2.8 -20.9 -10.0 -0.579 -1.898 -1.536
H9 32.8 -21.7 2.1 -1.796 -0.635 -1.096
H10 -9.2 -33.2 17.0 -0.905 -2.101 0.894
H11 4.0 -8.1 42.4 0.153 -0.579 2.337
H12 -66.9 52.9 -39.6 -0.380 2.299 0.348
H13 -11.9 -1.6 -18.9 0.962 2.081 2.265
H14 -31.5 6.4 6.6 1.981 1.529 0.195

**CCCSSCC1CC1**

Energy above the relaxed shape: 8.2 kcal/mol

atom Fx Fy Fz x y z
C1 23.5 -32.8 29.7 -1.177 1.467 3.215
C2 0.7 1.4 -2.1 -1.286 0.448 2.094
C3 -3.9 9.1 10.4 0.066 -0.035 1.569
S4 6.1 -1.0 0.9 1.055 1.262 0.787
S5 -17.9 28.2 25.3 -0.038 1.816 -0.819
C6 14.7 -36.0 -51.7 0.514 0.831 -2.125
C7 54.4 25.7 20.1 0.099 -0.648 -2.094
C8 -7.7 -39.5 -38.5 0.878 -1.613 -2.887
C9 -12.6 10.4 -20.1 1.064 -1.631 -1.398
H10 9.7 16.5 -9.2 -0.644 2.337 2.917
H11 -17.6 4.4 4.8 -2.136 1.765 3.574
H12 -13.7 8.5 -21.0 -0.613 1.041 4.101
H13 3.4 -8.8 -0.9 -1.864 0.920 1.289
H14 -2.3 5.3 -0.2 -1.822 -0.448 2.426
H15 -1.0 -6.0 -8.8 -0.045 -0.865 0.895
H16 -1.4 1.2 0.1 0.700 -0.371 2.397
H17 6.0 -4.3 17.3 0.083 1.292 -3.053
H18 -14.1 -0.8 3.2 1.619 0.896 -2.242
H19 -36.2 -4.6 1.7 -0.910 -0.836 -1.923
H20 -13.9 -1.0 10.0 1.712 -1.282 -3.527
H21 24.2 27.8 13.8 0.275 -2.469 -3.336
H22 0.8 -4.5 10.7 0.607 -2.469 -0.917
H23 -1.0 0.8 4.5 1.996 -1.250 -1.019